**Computed reaction energies (isolated molecules, 298.15 K, ±0.04 eV)**

| reaction | type | ΔH (eV) |
| --- | --- | --- |
| CP(C)CPc1ccc([N+](=O)[O-])cc1 + ClCl (chlorine) = CP(C)CPc1ccc([N+](=O)[O-])cc1Cl + Cl (hydrogen chloride) | chlorination of the aromatic ring | -1.252 |
| CP(C)CPc1ccc([N+](=O)[O-])cc1 + ClCl (chlorine) = CP(CCl)CPc1ccc([N+](=O)[O-])cc1 + Cl (hydrogen chloride) | chlorination of a saturated carbon | -1.160 |
| CP(C)CPc1ccc([N+](=O)[O-])cc1 + ClCl (chlorine) = CP(C)CPc1ccc([N+](=O)[O-])c(Cl)c1 + Cl (hydrogen chloride) | chlorination of the aromatic ring | -0.967 |
| CP(C)CPc1ccc([N+](=O)[O-])cc1 + O[N+](=O)[O-] (nitric acid) = CP(C)CPc1ccc([N+](=O)[O-])c([N+](=O)[O-])c1 + O (water) | nitration of the aromatic ring with nitric acid | -0.831 |
| CP(C)CPc1ccc([N+](=O)[O-])cc1 + 3 [H][H] (hydrogen) = CP(C)CPc1ccc(N)cc1 + 2 O (water) | reduction of the nitro group with hydrogen | -4.779 |
| CP(C)CPc1ccc([N+](=O)[O-])cc1 + O[N+](=O)[O-] (nitric acid) = CP(C)CPc1ccc([N+](=O)[O-])cc1[N+](=O)[O-] + O (water) | nitration of the aromatic ring with nitric acid | -1.043 |
| CP(C)CPc1ccc([N+](=O)[O-])cc1 + ClCl (chlorine) = CP(C)C(Cl)Pc1ccc([N+](=O)[O-])cc1 + Cl (hydrogen chloride) | chlorination of a saturated carbon | -1.189 |
| CP(C)PCB(O)O + ClCl (chlorine) = CP(C)PC(Cl)B(O)O + Cl (hydrogen chloride) | chlorination of a saturated carbon | -1.220 |
| CP(C)PCB(O)O + ClCl (chlorine) = CP(CCl)PCB(O)O + Cl (hydrogen chloride) | chlorination of a saturated carbon | -1.133 |